**Bonds broken and formed (calculated, gas phase, 298.15 K, bond dissociation enthalpies in kcal/mol, ±0.7 kcal/mol)**

CN(CB(O)O)C(=O)Cc1ccc(Cl)cc1 + ClCl (chlorine) → Clc1ccc(Cl)cc1 + CN(CB(O)O)C(=O)CCl; broken C-C in CN(CB(O)O)C(=O)Cc1ccc(Cl)cc1 100.3, Cl-Cl in ClCl (chlorine) 57.8; formed C-Cl in Clc1ccc(Cl)cc1 96.9, C-Cl in CN(CB(O)O)C(=O)CCl 78.0; ΔH 158.1 - 174.9 = -16.8 kcal/mol